# Calculated bonds broken and formed (gas phase, 298.15 K, bond dissociation enthalpies in kJ/mol, ±1.9 kJ/mol)

NCC(=O)C(=O)O + hydrogen, [H][H] -> O=CC(=O)O + methylamine, CN
Broken: C-C in NCC(=O)C(=O)O 337.6, H-H in hydrogen, [H][H] 435.4
Formed: C-H in O=CC(=O)O 381.8, C-H in methylamine, CN 387.8
ΔH = 773.0 - 769.6 = 3.4 kJ/mol

2-aminopyridine, Nc1ccccn1 + hydrogen bromide, Br -> NBr + pyridine, c1ccncc1
Broken: N-C in 2-aminopyridine, Nc1ccccn1 439.2, Br-H in hydrogen bromide, Br 364.7
Formed: N-Br in NBr 217.8, C-H in pyridine, c1ccncc1 448.8
ΔH = 803.9 - 666.6 = 137.3 kJ/mol